**Conformers, computed (gas phase, atoms numbered as in the SMILES, hydrogens last, ±0.004 eV)**

CS(=O)(=O)c1cc(OCOc2nnc(OC(F)(F)F)o2)c[nH]1:

conformer: shape | energy above the lowest (eV)
1: C1-S2-C5-C6 -79°; C6-C7-O8-C9 -17°; C7-O8-C9-O10 74°; O8-C9-O10-C11 77°; C9-O10-C11-N12 9° | 0.000
2: C1-S2-C5-C6 80°; C6-C7-O8-C9 -18°; C7-O8-C9-O10 73°; O8-C9-O10-C11 77°; C9-O10-C11-N12 10° | 0.016
3: C1-S2-C5-C6 75°; C6-C7-O8-C9 6°; C7-O8-C9-O10 75°; O8-C9-O10-C11 -128°; C9-O10-C11-N12 -5° | 0.025
4: C1-S2-C5-C6 -81°; C6-C7-O8-C9 -160°; C7-O8-C9-O10 -77°; O8-C9-O10-C11 -178°; C9-O10-C11-N12 -1° | 0.036
5: C1-S2-C5-C6 -79°; C6-C7-O8-C9 -18°; C7-O8-C9-O10 78°; O8-C9-O10-C11 178°; C9-O10-C11-N12 0° | 0.037

C=C(C#CC)CO/C=C\CC#N:

1: C1-C2-C6-O7 130°; C2-C6-O7-C8 -63°; C6-O7-C8-C9 143°; C8-C9-C10-C11 -121° | 0.000
2: C1-C2-C6-O7 126°; C2-C6-O7-C8 100°; C6-O7-C8-C9 -150°; C8-C9-C10-C11 121° | 0.036
3: C1-C2-C6-O7 3°; C2-C6-O7-C8 80°; C6-O7-C8-C9 -178°; C8-C9-C10-C11 -125° | 0.050
4: C1-C2-C6-O7 125°; C2-C6-O7-C8 -66°; C6-O7-C8-C9 -179°; C8-C9-C10-C11 125° | 0.079
5: C1-C2-C6-O7 1°; C2-C6-O7-C8 178°; C6-O7-C8-C9 171°; C8-C9-C10-C11 -129° | 0.085

CC(=O)CC(=N)CC1CC1:

1: C1-C2-C4-C5 -91°; C2-C4-C5-N6 92°; C4-C5-C7-C8 176°; C5-C7-C8-C9 -150° | 0.000
2: C1-C2-C4-C5 176°; C2-C4-C5-N6 -116°; C4-C5-C7-C8 50°; C5-C7-C8-C9 -160° | 0.048
3: C1-C2-C4-C5 89°; C2-C4-C5-N6 -109°; C4-C5-C7-C8 52°; C5-C7-C8-C9 141° | 0.066
4: C1-C2-C4-C5 -87°; C2-C4-C5-N6 114°; C4-C5-C7-C8 -49°; C5-C7-C8-C9 -143° | 0.066
5: C1-C2-C4-C5 164°; C2-C4-C5-N6 -118°; C4-C5-C7-C8 41°; C5-C7-C8-C9 74° | 0.085

CC(=O)NCC(O)(C#N)C#N:

1: C1-C2-N4-C5 -173°; C2-N4-C5-C6 -78°; N4-C5-C6-O7 70°; C5-C6-O7-H18 -14°; hydrogen bond O7-H···O3 1.76 Å | 0.000
2: C1-C2-N4-C5 -175°; C2-N4-C5-C6 109°; N4-C5-C6-O7 63°; C5-C6-O7-H18 -176° | 0.173
3: C1-C2-N4-C5 -179°; C2-N4-C5-C6 110°; N4-C5-C6-O7 63°; C5-C6-O7-H18 -175° | 0.180
4: C1-C2-N4-C5 -178°; C2-N4-C5-C6 -109°; N4-C5-C6-O7 -178°; C5-C6-O7-H18 -177° | 0.195

18
CC(=O)NCC(O)(C#N)C#N conformer 1, 0.000 eV
C 1.938 -0.360 2.100
C 1.126 -0.600 0.861
O 1.582 -1.184 -0.116
N -0.154 -0.154 0.878
C -1.078 -0.450 -0.189
C -0.861 0.430 -1.443
O 0.316 0.128 -2.124
C -2.012 0.203 -2.348
N -2.935 -0.019 -3.007
C -0.869 1.851 -1.008
N -0.866 2.928 -0.589
H 2.074 -1.313 2.609
H 2.917 0.008 1.808
H 1.468 0.343 2.783
H -0.468 0.405 1.650
H -2.091 -0.302 0.176
H -0.959 -1.487 -0.504
H 0.872 -0.424 -1.538

18
CC(=O)NCC(O)(C#N)C#N conformer 2, 0.173 eV
C -2.804 -0.819 -0.244
C -1.687 -0.127 0.489
O -1.609 -0.100 1.699
N -0.743 0.465 -0.312
C 0.429 1.063 0.249
C 1.680 0.232 -0.074
O 1.816 0.261 -1.477
C 2.856 0.844 0.584
N 3.766 1.359 1.074
C 1.517 -1.159 0.399
N 1.389 -2.264 0.713
H -3.729 -0.661 0.302
H -2.594 -1.888 -0.256
H -2.916 -0.470 -1.269
H -0.818 0.389 -1.310
H 0.605 2.060 -0.153
H 0.291 1.119 1.327
H 2.551 -0.302 -1.740

18
CC(=O)NCC(O)(C#N)C#N conformer 3, 0.180 eV
C -0.280 2.929 -0.193
C 0.206 1.679 0.491
O 0.347 1.585 1.693
N 0.518 0.647 -0.359
C 0.965 -0.616 0.142
C -0.100 -1.703 -0.075
O -0.264 -1.816 -1.471
C 0.377 -2.977 0.506
N 0.782 -3.971 0.933
C -1.377 -1.317 0.565
N -2.400 -1.018 1.011
H -0.763 3.562 0.542
H 0.569 3.464 -0.617
H -0.977 2.699 -0.997
H 0.343 0.744 -1.342
H 1.166 -0.502 1.204
H 1.865 -0.957 -0.370
H -0.976 -2.434 -1.662

18
CC(=O)NCC(O)(C#N)C#N conformer 4, 0.195 eV
C -2.641 1.056 -0.650
C -1.578 0.624 0.325
O -1.465 1.098 1.436
N -0.749 -0.375 -0.125
C 0.277 -0.919 0.712
C 1.686 -0.497 0.252
O 2.585 -1.126 1.123
C 1.824 0.976 0.287
N 1.969 2.121 0.320
C 1.880 -0.950 -1.148
N 1.986 -1.345 -2.229
H -2.771 2.130 -0.564
H -2.401 0.795 -1.678
H -3.579 0.577 -0.373
H -0.899 -0.762 -1.039
H 0.262 -2.007 0.721
H 0.130 -0.539 1.720
H 3.484 -0.857 0.911

COCC(=O)CC(=O)OC:

1: C1-O2-C3-C4 -167°; O2-C3-C4-O5 -159°; C3-C4-C6-C7 52°; C4-C6-C7-O8 23°; C6-C7-O9-C10 -178° | 0.000
2: C1-O2-C3-C4 -174°; O2-C3-C4-O5 -169°; C3-C4-C6-C7 54°; C4-C6-C7-O8 -153°; C6-C7-O9-C10 178° | 0.034
3: C1-O2-C3-C4 80°; O2-C3-C4-O5 -154°; C3-C4-C6-C7 44°; C4-C6-C7-O8 35°; C6-C7-O9-C10 -180° | 0.047
4: C1-O2-C3-C4 -179°; O2-C3-C4-O5 -179°; C3-C4-C6-C7 176°; C4-C6-C7-O8 -94°; C6-C7-O9-C10 -176° | 0.057

COCCSSCBr:

1: C1-O2-C3-C4 -177°; O2-C3-C4-S5 66°; C3-C4-S5-S6 64°; C4-S5-S6-C7 91°; S5-S6-C7-Br8 -78° | 0.000
2: C1-O2-C3-C4 -178°; O2-C3-C4-S5 -59°; C3-C4-S5-S6 -55°; C4-S5-S6-C7 91°; S5-S6-C7-Br8 -139° | 0.002
3: C1-O2-C3-C4 82°; O2-C3-C4-S5 -177°; C3-C4-S5-S6 69°; C4-S5-S6-C7 91°; S5-S6-C7-Br8 -79° | 0.015
4: C1-O2-C3-C4 -178°; O2-C3-C4-S5 71°; C3-C4-S5-S6 -99°; C4-S5-S6-C7 89°; S5-S6-C7-Br8 179° | 0.023
5: C1-O2-C3-C4 179°; O2-C3-C4-S5 -179°; C3-C4-S5-S6 71°; C4-S5-S6-C7 87°; S5-S6-C7-Br8 71° | 0.034

17
COCCSSCBr conformer 1, 0.000 eV
C -3.093 0.142 0.458
O -1.970 -0.695 0.308
C -0.809 -0.097 0.827
C 0.367 -1.005 0.569
S 0.778 -1.208 -1.192
S 1.325 0.658 -1.769
C 3.089 0.679 -1.486
Br 3.631 0.924 0.376
H -2.951 1.089 -0.072
H -3.288 0.357 1.513
H -3.946 -0.380 0.036
H -0.638 0.883 0.367
H -0.911 0.055 1.910
H 0.133 -2.018 0.899
H 1.249 -0.656 1.099
H 3.497 1.524 -2.032
H 3.539 -0.253 -1.809

17
COCCSSCBr conformer 2, 0.002 eV
C 0.303 -2.141 -0.137
O -0.456 -1.036 -0.585
C -1.005 -0.322 0.497
C -1.849 0.817 -0.020
S -0.968 2.008 -1.074
S 0.585 2.585 0.092
C 1.857 1.386 -0.384
Br 2.845 0.776 1.176
H 0.699 -2.638 -1.018
H -0.320 -2.844 0.423
H 1.130 -1.817 0.501
H -1.640 -0.981 1.103
H -0.209 0.061 1.147
H -2.294 1.350 0.818
H -2.647 0.439 -0.661
H 2.591 1.834 -1.043
H 1.379 0.522 -0.834

17
COCCSSCBr conformer 3, 0.015 eV
C -1.936 -1.408 -0.902
O -2.344 -0.066 -0.731
C -1.521 0.640 0.172
C -0.255 1.144 -0.501
S 0.852 1.987 0.664
S 1.502 0.480 1.863
C 2.986 -0.077 1.039
Br 2.692 -1.250 -0.497
H -2.645 -1.871 -1.581
H -1.947 -1.942 0.052
H -0.933 -1.483 -1.331
H -2.102 1.485 0.538
H -1.261 0.006 1.027
H -0.499 1.904 -1.244
H 0.295 0.345 -0.992
H 3.558 -0.658 1.756
H 3.559 0.765 0.668

17
COCCSSCBr conformer 4, 0.023 eV
C 2.118 0.372 -0.526
O 0.732 0.109 -0.553
C -0.014 1.282 -0.779
C -1.487 0.952 -0.760
S -2.145 0.532 0.884
S -2.193 -1.496 0.922
C -0.546 -1.885 1.555
Br -0.423 -3.813 1.673
H 2.625 -0.577 -0.376
H 2.373 1.052 0.292
H 2.453 0.813 -1.469
H 0.218 2.032 -0.013
H 0.248 1.705 -1.757
H -1.709 0.124 -1.430
H -2.055 1.825 -1.084
H -0.412 -1.487 2.554
H 0.215 -1.540 0.868